# Computed bond dissociation enthalpy by substituent (isolated molecules, 298.15 K, machine-learned potential, ±2 kJ/mol)

substituent: molecule; product; bond dissociation enthalpy (kJ/mol)
dimethylphosphino: CP(C)CCCC=O; CP(C)C[CH]CC=O + [H]; 410
mercapto: O=CCCCS; O=CC[CH]CS + [H]; 412
tert-butyl: CC(C)(C)CCCC=O; CC(C)(C)C[CH]CC=O + [H]; 412
H: CCCC=O; C[CH]CC=O + [H]; 414
isopropenyl: C=C(C)CCCC=O; C=C(C)C[CH]CC=O + [H]; 414
difluoromethyl: O=CCCCC(F)F; O=CC[CH]CC(F)F + [H]; 417
acetyl: CC(=O)CCCC=O; CC(=O)C[CH]CC=O + [H]; 417
chloromethyl: O=CCCCCCl; O=CC[CH]CCCl + [H]; 417
cyanomethyl: N#CCCCCC=O; N#CCC[CH]CC=O + [H]; 419
propynyl: CC#CCCCC=O; CC#CC[CH]CC=O + [H]; 420
fluoro: O=CCCCF; O=CC[CH]CF + [H]; 421
cyano: N#CCCCC=O; N#CC[CH]CC=O + [H]; 422

H: CC(C)CCc1ccccc1; [CH2]CC(C)C + [c]1ccccc1; 430
isopropyl: CC(C)CCc1cccc(C(C)C)c1; [CH2]CC(C)C + CC(C)c1c[c]ccc1; 430
tert-butyl: CC(C)CCc1cccc(C(C)(C)C)c1; [CH2]CC(C)C + CC(C)(C)c1c[c]ccc1; 431
hydroxymethyl: CC(C)CCc1cccc(CO)c1; [CH2]CC(C)C + OCc1c[c]ccc1; 431
hydroxy: CC(C)CCc1cccc(O)c1; [CH2]CC(C)C + Oc1c[c]ccc1; 431
mercapto: CC(C)CCc1cccc(S)c1; [CH2]CC(C)C + Sc1c[c]ccc1; 431
acetamido: CC(=O)Nc1cccc(CCC(C)C)c1; CC(=O)Nc1c[c]ccc1 + [CH2]CC(C)C; 432
fluoro: CC(C)CCc1cccc(F)c1; [CH2]CC(C)C + Fc1c[c]ccc1; 432
acetyl: CC(=O)c1cccc(CCC(C)C)c1; CC(=O)c1c[c]ccc1 + [CH2]CC(C)C; 432
formyl: CC(C)CCc1cccc(C=O)c1; [CH2]CC(C)C + O=Cc1c[c]ccc1; 433
acetoxy: CC(=O)Oc1cccc(CCC(C)C)c1; CC(=O)Oc1c[c]ccc1 + [CH2]CC(C)C; 433
cyano: CC(C)CCc1cccc(C#N)c1; [CH2]CC(C)C + N#Cc1c[c]ccc1; 435

formyl: CC(=O)CSCC=O; CC(=O)CS[CH]C=O + [H]; 350
phenyl: CC(=O)CSCc1ccccc1; CC(=O)CS[CH]c1ccccc1 + [H]; 358
dimethylamino: CC(=O)CSCN(C)C; CC(=O)CS[CH]N(C)C + [H]; 373
hydroxy: CC(=O)CSCO; CC(=O)CS[CH]O + [H]; 378
methoxy: COCSCC(C)=O; CO[CH]SCC(C)=O + [H]; 389
cyclopropyl: CC(=O)CSCC1CC1; CC(=O)CS[CH]C1CC1 + [H]; 391
benzyl: CC(=O)CSCCc1ccccc1; CC(=O)CS[CH]Cc1ccccc1 + [H]; 392
hydroxymethyl: CC(=O)CSCCO; CC(=O)CS[CH]CO + [H]; 395
H: CSCC(C)=O; [CH2]SCC(C)=O + [H]; 396
cyanomethyl: CC(=O)CSCCC#N; CC(=O)CS[CH]CC#N + [H]; 396
chloro: CC(=O)CSCCl; CC(=O)CS[CH]Cl + [H]; 397
acetoxy: CC(=O)CSCOC(C)=O; CC(=O)CS[CH]OC(C)=O + [H]; 401